Calculated electron affinities of radicals (gas phase, 298.15 K, machine-learned potential, ±2 kJ/mol):

radical	anion	electron affinity (kJ/mol)
CCOC1CCC[N]1	CCOC1CCC[N-]1	116.3
CCOC1CCCC[C]1C(=O)OC	CCOC1CCCC[C-]1C(=O)OC	179.9
CCOC1CCCCC1[S]	CCOC1CCCCC1[S-]	211.5